**Calculated bonds broken and formed (isolated molecules, 298.15 K, bond dissociation enthalpies in kcal/mol, machine-learned potential, ±0.5 kcal/mol)**

CC(=O)OCC(C)N(C)C + hydrogen peroxide, OO -> peracetic acid, CC(=O)OO + CC(CO)N(C)C; broken O-C in CC(=O)OCC(C)N(C)C 88.5, O-O in hydrogen peroxide, OO 50.1; formed O-O in peracetic acid, CC(=O)OO 45.8, C-O in CC(CO)N(C)C 96.9; ΔH 138.6 - 142.7 = -4.1 kcal/mol

O=CC=CCCl + hydrogen chloride, Cl -> O=CC=CCl + chloromethane, CCl; broken C-C in O=CC=CCCl 99.7, Cl-H in hydrogen chloride, Cl 103.0; formed C-Cl in O=CC=CCl 95.1, C-H in chloromethane, CCl 99.1; ΔH 202.7 - 194.2 = 8.5 kcal/mol